Effects of one substituent (calculated, gas phase, 298.15 K, machine-learned potential, ±0.03 eV):

Bond dissociation enthalpy

{"substituent": "mercapto", "molecule": "CON1CCC(S)CC1=O", "product": "CON1C[CH]C(S)CC1=O + [H]", "bond_dissociation_enthalpy_ev": 4.305}
{"substituent": "methylthio", "molecule": "CON1CCC(SC)CC1=O", "product": "CON1C[CH]C(SC)CC1=O + [H]", "bond_dissociation_enthalpy_ev": 4.332}
{"substituent": "phenyl", "molecule": "CON1CCC(c2ccccc2)CC1=O", "product": "CON1C[CH]C(c2ccccc2)CC1=O + [H]", "bond_dissociation_enthalpy_ev": 4.336}
{"substituent": "isopropyl", "molecule": "CON1CCC(C(C)C)CC1=O", "product": "CON1C[CH]C(C(C)C)CC1=O + [H]", "bond_dissociation_enthalpy_ev": 4.340}
{"substituent": "acetyl", "molecule": "CON1CCC(C(C)=O)CC1=O", "product": "CON1C[CH]C(C(C)=O)CC1=O + [H]", "bond_dissociation_enthalpy_ev": 4.343}
{"substituent": "formyl", "molecule": "CON1CCC(C=O)CC1=O", "product": "CON1C[CH]C(C=O)CC1=O + [H]", "bond_dissociation_enthalpy_ev": 4.350}
{"substituent": "cyclopropyl", "molecule": "CON1CCC(C2CC2)CC1=O", "product": "CON1C[CH]C(C2CC2)CC1=O + [H]", "bond_dissociation_enthalpy_ev": 4.351}
{"substituent": "vinyl", "molecule": "C=CC1CCN(OC)C(=O)C1", "product": "C=CC1[CH]CN(OC)C(=O)C1 + [H]", "bond_dissociation_enthalpy_ev": 4.356}
{"substituent": "benzyl", "molecule": "CON1CCC(Cc2ccccc2)CC1=O", "product": "CON1C[CH]C(Cc2ccccc2)CC1=O + [H]", "bond_dissociation_enthalpy_ev": 4.358}
{"substituent": "methyl", "molecule": "CON1CCC(C)CC1=O", "product": "CON1C[CH]C(C)CC1=O + [H]", "bond_dissociation_enthalpy_ev": 4.359}
{"substituent": "nitro", "molecule": "CON1CCC([N+](=O)[O-])CC1=O", "product": "CON1C[CH]C([N+](=O)[O-])CC1=O + [H]", "bond_dissociation_enthalpy_ev": 4.365}
{"substituent": "carboxy", "molecule": "CON1CCC(C(=O)O)CC1=O", "product": "CON1C[CH]C(C(=O)O)CC1=O + [H]", "bond_dissociation_enthalpy_ev": 4.377}
{"substituent": "trifluoromethyl", "molecule": "CON1CCC(C(F)(F)F)CC1=O", "product": "CON1C[CH]C(C(F)(F)F)CC1=O + [H]", "bond_dissociation_enthalpy_ev": 4.378}
{"substituent": "cyano", "molecule": "CON1CCC(C#N)CC1=O", "product": "CON1C[CH]C(C#N)CC1=O + [H]", "bond_dissociation_enthalpy_ev": 4.388}
{"substituent": "methoxy", "molecule": "COC1CCN(OC)C(=O)C1", "product": "COC1[CH]CN(OC)C(=O)C1 + [H]", "bond_dissociation_enthalpy_ev": 4.394}
{"substituent": "ethynyl", "molecule": "C#CC1CCN(OC)C(=O)C1", "product": "C#CC1[CH]CN(OC)C(=O)C1 + [H]", "bond_dissociation_enthalpy_ev": 4.394}
{"substituent": "amino", "molecule": "CON1CCC(N)CC1=O", "product": "CON1C[CH]C(N)CC1=O + [H]", "bond_dissociation_enthalpy_ev": 4.397}
{"substituent": "acetamido", "molecule": "CON1CCC(NC(C)=O)CC1=O", "product": "CON1C[CH]C(NC(C)=O)CC1=O + [H]", "bond_dissociation_enthalpy_ev": 4.405}
{"substituent": "carbamoyl", "molecule": "CON1CCC(C(N)=O)CC1=O", "product": "CON1C[CH]C(C(N)=O)CC1=O + [H]", "bond_dissociation_enthalpy_ev": 4.406}
{"substituent": "fluoro", "molecule": "CON1CCC(F)CC1=O", "product": "CON1C[CH]C(F)CC1=O + [H]", "bond_dissociation_enthalpy_ev": 4.410}

Deprotonation enthalpy

{"substituent": "methylsulfonyl", "molecule": "CS(=O)(=O)C(CN)NC(=O)c1ccccc1", "product": "CS(=O)(=O)C(CN)[N-]C(=O)c1ccccc1", "deprotonation_enthalpy_ev": 14.567}
{"substituent": "cyano", "molecule": "N#CC(CN)NC(=O)c1ccccc1", "product": "N#CC(CN)[N-]C(=O)c1ccccc1", "deprotonation_enthalpy_ev": 14.588}
{"substituent": "acetamido", "molecule": "CC(=O)NC(CN)NC(=O)c1ccccc1", "product": "CC(=O)NC(CN)[N-]C(=O)c1ccccc1", "deprotonation_enthalpy_ev": 14.729}
{"substituent": "chloro", "molecule": "NCC(Cl)NC(=O)c1ccccc1", "product": "NCC(Cl)[N-]C(=O)c1ccccc1", "deprotonation_enthalpy_ev": 14.805}
{"substituent": "carbamoyl", "molecule": "NCC(NC(=O)c1ccccc1)C(N)=O", "product": "NCC([N-]C(=O)c1ccccc1)C(N)=O", "deprotonation_enthalpy_ev": 14.832}
{"substituent": "formyl", "molecule": "NCC(C=O)NC(=O)c1ccccc1", "product": "NCC(C=O)[N-]C(=O)c1ccccc1", "deprotonation_enthalpy_ev": 14.886}
{"substituent": "acetyl", "molecule": "CC(=O)C(CN)NC(=O)c1ccccc1", "product": "CC(=O)C(CN)[N-]C(=O)c1ccccc1", "deprotonation_enthalpy_ev": 14.927}
{"substituent": "phenyl", "molecule": "NCC(NC(=O)c1ccccc1)c1ccccc1", "product": "NCC([N-]C(=O)c1ccccc1)c1ccccc1", "deprotonation_enthalpy_ev": 14.939}
{"substituent": "ethynyl", "molecule": "C#CC(CN)NC(=O)c1ccccc1", "product": "C#CC(CN)[N-]C(=O)c1ccccc1", "deprotonation_enthalpy_ev": 14.942}
{"substituent": "hydroxy", "molecule": "NCC(O)NC(=O)c1ccccc1", "product": "NCC(O)[N-]C(=O)c1ccccc1", "deprotonation_enthalpy_ev": 14.971}
{"substituent": "mercapto", "molecule": "NCC(S)NC(=O)c1ccccc1", "product": "NCC(S)[N-]C(=O)c1ccccc1", "deprotonation_enthalpy_ev": 14.983}
{"substituent": "tert-butyl", "molecule": "CC(C)(C)C(CN)NC(=O)c1ccccc1", "product": "CC(C)(C)C(CN)[N-]C(=O)c1ccccc1", "deprotonation_enthalpy_ev": 15.029}
{"substituent": "cyclopropyl", "molecule": "NCC(NC(=O)c1ccccc1)C1CC1", "product": "NCC([N-]C(=O)c1ccccc1)C1CC1", "deprotonation_enthalpy_ev": 15.084}
{"substituent": "amino", "molecule": "NCC(N)NC(=O)c1ccccc1", "product": "NCC(N)[N-]C(=O)c1ccccc1", "deprotonation_enthalpy_ev": 15.098}
{"substituent": "isopropyl", "molecule": "CC(C)C(CN)NC(=O)c1ccccc1", "product": "CC(C)C(CN)[N-]C(=O)c1ccccc1", "deprotonation_enthalpy_ev": 15.107}
{"substituent": "vinyl", "molecule": "C=CC(CN)NC(=O)c1ccccc1", "product": "C=CC(CN)[N-]C(=O)c1ccccc1", "deprotonation_enthalpy_ev": 15.111}
{"substituent": "aminomethyl", "molecule": "NCC(CN)NC(=O)c1ccccc1", "product": "NCC(CN)[N-]C(=O)c1ccccc1", "deprotonation_enthalpy_ev": 15.141}
{"substituent": "methyl", "molecule": "CC(CN)NC(=O)c1ccccc1", "product": "CC(CN)[N-]C(=O)c1ccccc1", "deprotonation_enthalpy_ev": 15.151}
{"substituent": "ethyl", "molecule": "CCC(CN)NC(=O)c1ccccc1", "product": "CCC(CN)[N-]C(=O)c1ccccc1", "deprotonation_enthalpy_ev": 15.165}
{"substituent": "H", "molecule": "NCCNC(=O)c1ccccc1", "product": "NCC[N-]C(=O)c1ccccc1", "deprotonation_enthalpy_ev": 15.190}